**Enthalpies of isomers (computed, gas phase, 298.15 K, machine-learned potential, ±0.4 kcal/mol)**

C12H21N:

| isomer | relative enthalpy (kcal/mol) |
| --- | --- |
| C1CC[C@@H]2N[C@@H]3CCCC[C@@H]3[C@H]2C1 | 1.5 |
| C1C[C@@H]2C[C@@H]3CCCN[C@H]3C[C@@H]2C1 | 0.4 |
| C1CN[C@@H](C[C@]23CCC[C@H]2CC3)C1 | 26.4 |
| C1CC[C@@H]2[C@@H](C1)CC[C@@H]1CCN[C@@H]12 | 0.0 |
| C1CC[C@@H]2[C@@H](C1)C[C@@H]1CCNC[C@H]12 | 4.7 |
| C1CNCC[C@@H]2C[C@@H]3CCC[C@]23C1 | 27.7 |
| C1C[C@@H]2CC[C@@H]3CC[C@@H]3C[C@@H]2CN1 | 26.3 |
| C1CC[C@@H]2[C@@H](C1)CC[C@@H]1NCC[C@@H]21 | 0.2 |

C12H11F3N2O3:

| isomer | relative enthalpy (kcal/mol) |
| --- | --- |
| Cc1c(CO)ccc2[nH]c(/C(=N/O)OC(F)(F)F)cc12 | 1.0 |
| Cc1c(CO)ccc2[nH]c(/C(=N\O)OC(F)(F)F)cc12 | 0.0 |